# Reaction enthalpies from bond strengths, computed (isolated molecules, 298.15 K, bond dissociation enthalpies in kcal/mol, machine-learned potential, ±0.6 kcal/mol)

CCc1cnc(C(C)(C)C)cn1 + N (ammonia) → CC(C)(C)c1cnc(CN)cn1 + C (methane); broken C-C in CCc1cnc(C(C)(C)C)cn1 78.7, N-H in N (ammonia) 107.2; formed C-N in CC(C)(C)c1cnc(CN)cn1 73.8, C-H in C (methane) 104.7; ΔH 185.9 - 178.5 = 7.4 kcal/mol

CCc1cnc(C(C)C)cn1 + [H][H] (hydrogen) → CCc1cnccn1 + CCC (propane); broken C-C in CCc1cnc(C(C)C)cn1 98.6, H-H in [H][H] (hydrogen) 104.1; formed C-H in CCc1cnccn1 107.7, C-H in CCC (propane) 98.4; ΔH 202.7 - 206.1 = -3.4 kcal/mol

CCc1cnc(C2CC2)cn1 + Cl (hydrogen chloride) → ClC1CC1 (chlorocyclopropane) + CCc1cnccn1; broken C-C in CCc1cnc(C2CC2)cn1 111.3, Cl-H in Cl (hydrogen chloride) 103.0; formed C-Cl in ClC1CC1 (chlorocyclopropane) 91.7, C-H in CCc1cnccn1 107.7; ΔH 214.3 - 199.4 = 14.9 kcal/mol

CCc1cnc(CN)cn1 + [H][H] (hydrogen) → CN (methylamine) + CCc1cnccn1; broken C-C in CCc1cnc(CN)cn1 92.1, H-H in [H][H] (hydrogen) 104.1; formed C-H in CN (methylamine) 92.7, C-H in CCc1cnccn1 107.7; ΔH 196.2 - 200.4 = -4.2 kcal/mol

CCc1cnc(NC(C)=O)cn1 + C (methane) → CCCc1cnc(NC(C)=O)cn1 + [H][H] (hydrogen); broken C-H in CCc1cnc(NC(C)=O)cn1 102.0, C-H in C (methane) 104.7; formed C-C in CCCc1cnc(NC(C)=O)cn1 90.2, H-H in [H][H] (hydrogen) 104.1; ΔH 206.7 - 194.3 = 12.4 kcal/mol

CCc1cnc(OC(C)=O)cn1 + CCl (chloromethane) → COC(C)=O (methyl acetate) + CCc1cnc(Cl)cn1; broken O-C in CCc1cnc(OC(C)=O)cn1 97.8, C-Cl in CCl (chloromethane) 83.6; formed O-C in COC(C)=O (methyl acetate) 87.2, C-Cl in CCc1cnc(Cl)cn1 92.6; ΔH 181.4 - 179.8 = 1.6 kcal/mol